# Bond dissociation enthalpy by substituent, calculated (isolated molecules, 298.15 K, machine-learned potential, ±0.02 eV)

substituent,molecule,product,bond dissociation enthalpy (eV)
methylthio,CSN1CCN(N(C)C)CC1,CSN1[CH]CN(N(C)C)CC1 + [H],4.079
methoxy,CON1CCN(N(C)C)CC1,CON1[CH]CN(N(C)C)CC1 + [H],4.185
tert-butyl,CN(C)N1CCN(C(C)(C)C)CC1,CN(C)N1C[CH]N(C(C)(C)C)CC1 + [H],4.011
trifluoromethyl,CN(C)N1CCN(C(F)(F)F)CC1,CN(C)N1C[CH]N(C(F)(F)F)CC1 + [H],4.192
acetoxy,CC(=O)ON1CCN(N(C)C)CC1,CC(=O)ON1[CH]CN(N(C)C)CC1 + [H],4.162
vinyl,C=CN1CCN(N(C)C)CC1,C=CN1[CH]CN(N(C)C)CC1 + [H],4.010
methyl,CN1CCN(N(C)C)CC1,CN1[CH]CN(N(C)C)CC1 + [H],4.054
acetamido,CC(=O)NN1CCN(N(C)C)CC1,CC(=O)NN1[CH]CN(N(C)C)CC1 + [H],4.127
hydroxymethyl,CN(C)N1CCN(CO)CC1,CN(C)N1C[CH]N(CO)CC1 + [H],4.062
hydroxy,CN(C)N1CCN(O)CC1,CN(C)N1C[CH]N(O)CC1 + [H],4.189
ethynyl,C#CN1CCN(N(C)C)CC1,C#CN1[CH]CN(N(C)C)CC1 + [H],4.113
aminomethyl,CN(C)N1CCN(CN)CC1,CN(C)N1C[CH]N(CN)CC1 + [H],4.029
amino,CN(C)N1CCN(N)CC1,CN(C)N1C[CH]N(N)CC1 + [H],4.081
carboxy,CN(C)N1CCN(C(=O)O)CC1,CN(C)N1C[CH]N(C(=O)O)CC1 + [H],4.280
phenyl,CN(C)N1CCN(c2ccccc2)CC1,CN(C)N1C[CH]N(c2ccccc2)CC1 + [H],3.978
methoxycarbonyl,COC(=O)N1CCN(N(C)C)CC1,COC(=O)N1[CH]CN(N(C)C)CC1 + [H],4.230
dimethylamino,CN(C)N1CCN(N(C)C)CC1,CN(C)N1[CH]CN(N(C)C)CC1 + [H],4.050
carbamoyl,CN(C)N1CCN(C(N)=O)CC1,CN(C)N1C[CH]N(C(N)=O)CC1 + [H],4.089
mercapto,CN(C)N1CCN(S)CC1,CN(C)N1C[CH]N(S)CC1 + [H],4.124
benzyl,CN(C)N1CCN(Cc2ccccc2)CC1,CN(C)N1C[CH]N(Cc2ccccc2)CC1 + [H],4.056
isopropyl,CC(C)N1CCN(N(C)C)CC1,CC(C)N1[CH]CN(N(C)C)CC1 + [H],3.740
acetyl,CC(=O)N1CCN(N(C)C)CC1,CC(=O)N1[CH]CN(N(C)C)CC1 + [H],4.194
nitro,CN(C)N1CCN([N+](=O)[O-])CC1,CN(C)N1C[CH]N([N+](=O)[O-])CC1 + [H],4.097
H,CN(C)N1CCNCC1,CN(C)N1C[CH]NCC1 + [H],4.044
cyano,CN(C)N1CCN(C#N)CC1,CN(C)N1C[CH]N(C#N)CC1 + [H],4.165
formyl,CN(C)N1CCN(C=O)CC1,CN(C)N1C[CH]N(C=O)CC1 + [H],4.101
methylsulfonyl,CN(C)N1CCN(S(C)(=O)=O)CC1,CN(C)N1C[CH]N(S(C)(=O)=O)CC1 + [H],4.150
cyclopropyl,CN(C)N1CCN(C2CC2)CC1,CN(C)N1C[CH]N(C2CC2)CC1 + [H],4.070
ethyl,CCN1CCN(N(C)C)CC1,CCN1[CH]CN(N(C)C)CC1 + [H],4.049

substituent,molecule,product,bond dissociation enthalpy (eV)
formyl,O=CCC(=O)Nc1cccc(O)c1,O=C[CH]C(=O)Nc1cccc(O)c1 + [H],3.879
phenyl,O=C(Cc1ccccc1)Nc1cccc(O)c1,O=C([CH]c1ccccc1)Nc1cccc(O)c1 + [H],3.740
hydroxymethyl,O=C(CCO)Nc1cccc(O)c1,O=C([CH]CO)Nc1cccc(O)c1 + [H],4.146
hydroxy,O=C(CO)Nc1cccc(O)c1,O=C([CH]O)Nc1cccc(O)c1 + [H],3.650
ethynyl,C#CCC(=O)Nc1cccc(O)c1,C#C[CH]C(=O)Nc1cccc(O)c1 + [H],3.782
acetyl,CC(=O)CC(=O)Nc1cccc(O)c1,CC(=O)[CH]C(=O)Nc1cccc(O)c1 + [H],3.918
vinyl,C=CCC(=O)Nc1cccc(O)c1,C=C[CH]C(=O)Nc1cccc(O)c1 + [H],3.719
mercapto,O=C(CS)Nc1cccc(O)c1,O=C([CH]S)Nc1cccc(O)c1 + [H],3.748
methyl,CCC(=O)Nc1cccc(O)c1,C[CH]C(=O)Nc1cccc(O)c1 + [H],4.028
methoxycarbonyl,COC(=O)CC(=O)Nc1cccc(O)c1,COC(=O)[CH]C(=O)Nc1cccc(O)c1 + [H],3.996
ethyl,CCCC(=O)Nc1cccc(O)c1,CC[CH]C(=O)Nc1cccc(O)c1 + [H],4.064
acetamido,CC(=O)NCC(=O)Nc1cccc(O)c1,CC(=O)N[CH]C(=O)Nc1cccc(O)c1 + [H],3.702
carbamoyl,NC(=O)CC(=O)Nc1cccc(O)c1,NC(=O)[CH]C(=O)Nc1cccc(O)c1 + [H],4.003
methylsulfonyl,CS(=O)(=O)CC(=O)Nc1cccc(O)c1,CS(=O)(=O)[CH]C(=O)Nc1cccc(O)c1 + [H],4.344
isopropyl,CC(C)CC(=O)Nc1cccc(O)c1,CC(C)[CH]C(=O)Nc1cccc(O)c1 + [H],4.079
dimethylamino,CN(C)CC(=O)Nc1cccc(O)c1,CN(C)[CH]C(=O)Nc1cccc(O)c1 + [H],3.812
H,CC(=O)Nc1cccc(O)c1,[CH2]C(=O)Nc1cccc(O)c1 + [H],4.245
aminomethyl,NCCC(=O)Nc1cccc(O)c1,NC[CH]C(=O)Nc1cccc(O)c1 + [H],4.149
cyclopropyl,O=C(CC1CC1)Nc1cccc(O)c1,O=C([CH]C1CC1)Nc1cccc(O)c1 + [H],3.989
amino,NCC(=O)Nc1cccc(O)c1,N[CH]C(=O)Nc1cccc(O)c1 + [H],3.719
carboxy,O=C(O)CC(=O)Nc1cccc(O)c1,O=C(O)[CH]C(=O)Nc1cccc(O)c1 + [H],4.040
fluoro,O=C(CF)Nc1cccc(O)c1,O=C([CH]F)Nc1cccc(O)c1 + [H],4.129
methylthio,CSCC(=O)Nc1cccc(O)c1,CS[CH]C(=O)Nc1cccc(O)c1 + [H],3.877
cyano,N#CCC(=O)Nc1cccc(O)c1,N#C[CH]C(=O)Nc1cccc(O)c1 + [H],3.951
nitro,O=C(C[N+](=O)[O-])Nc1cccc(O)c1,O=C([CH][N+](=O)[O-])Nc1cccc(O)c1 + [H],4.130
chloro,O=C(CCl)Nc1cccc(O)c1,O=C([CH]Cl)Nc1cccc(O)c1 + [H],4.028
trifluoromethyl,O=C(CC(F)(F)F)Nc1cccc(O)c1,O=C([CH]C(F)(F)F)Nc1cccc(O)c1 + [H],4.360
bromo,O=C(CBr)Nc1cccc(O)c1,O=C([CH]Br)Nc1cccc(O)c1 + [H],4.073
tert-butyl,CC(C)(C)CC(=O)Nc1cccc(O)c1,CC(C)(C)[CH]C(=O)Nc1cccc(O)c1 + [H],4.097
methoxy,COCC(=O)Nc1cccc(O)c1,CO[CH]C(=O)Nc1cccc(O)c1 + [H],3.855
acetoxy,CC(=O)OCC(=O)Nc1cccc(O)c1,CC(=O)O[CH]C(=O)Nc1cccc(O)c1 + [H],4.003
benzyl,O=C(CCc1ccccc1)Nc1cccc(O)c1,O=C([CH]Cc1ccccc1)Nc1cccc(O)c1 + [H],4.134

substituent,molecule,product,bond dissociation enthalpy (eV)
amino,N#CCOc1cccc(N)c1,N#C[CH]Oc1cccc(N)c1 + [H],3.831
methylsulfonyl,CS(=O)(=O)c1cccc(OCC#N)c1,CS(=O)(=O)c1cccc(O[CH]C#N)c1 + [H],3.872
carboxy,N#CCOc1cccc(C(=O)O)c1,N#C[CH]Oc1cccc(C(=O)O)c1 + [H],3.853
formyl,N#CCOc1cccc(C=O)c1,N#C[CH]Oc1cccc(C=O)c1 + [H],3.866
methoxycarbonyl,COC(=O)c1cccc(OCC#N)c1,COC(=O)c1cccc(O[CH]C#N)c1 + [H],3.852
trifluoromethyl,N#CCOc1cccc(C(F)(F)F)c1,N#C[CH]Oc1cccc(C(F)(F)F)c1 + [H],3.867
dimethylamino,CN(C)c1cccc(OCC#N)c1,CN(C)c1cccc(O[CH]C#N)c1 + [H],3.819
fluoro,N#CCOc1cccc(F)c1,N#C[CH]Oc1cccc(F)c1 + [H],3.862
carbamoyl,N#CCOc1cccc(C(N)=O)c1,N#C[CH]Oc1cccc(C(N)=O)c1 + [H],3.837
methyl,Cc1cccc(OCC#N)c1,Cc1cccc(O[CH]C#N)c1 + [H],3.834
nitro,N#CCOc1cccc([N+](=O)[O-])c1,N#C[CH]Oc1cccc([N+](=O)[O-])c1 + [H],3.883
chloro,N#CCOc1cccc(Cl)c1,N#C[CH]Oc1cccc(Cl)c1 + [H],3.862
acetyl,CC(=O)c1cccc(OCC#N)c1,CC(=O)c1cccc(O[CH]C#N)c1 + [H],3.856
acetoxy,CC(=O)Oc1cccc(OCC#N)c1,CC(=O)Oc1cccc(O[CH]C#N)c1 + [H],3.851
ethynyl,C#Cc1cccc(OCC#N)c1,C#Cc1cccc(O[CH]C#N)c1 + [H],3.849
vinyl,C=Cc1cccc(OCC#N)c1,C=Cc1cccc(O[CH]C#N)c1 + [H],3.853
hydroxy,N#CCOc1cccc(O)c1,N#C[CH]Oc1cccc(O)c1 + [H],3.842
bromo,N#CCOc1cccc(Br)c1,N#C[CH]Oc1cccc(Br)c1 + [H],3.860
benzyl,N#CCOc1cccc(Cc2ccccc2)c1,N#C[CH]Oc1cccc(Cc2ccccc2)c1 + [H],3.869
aminomethyl,N#CCOc1cccc(CN)c1,N#C[CH]Oc1cccc(CN)c1 + [H],3.843
methylthio,CSc1cccc(OCC#N)c1,CSc1cccc(O[CH]C#N)c1 + [H],3.839
H,N#CCOc1ccccc1,N#C[CH]Oc1ccccc1 + [H],3.840
cyclopropyl,N#CCOc1cccc(C2CC2)c1,N#C[CH]Oc1cccc(C2CC2)c1 + [H],3.840
tert-butyl,CC(C)(C)c1cccc(OCC#N)c1,CC(C)(C)c1cccc(O[CH]C#N)c1 + [H],3.840
ethyl,CCc1cccc(OCC#N)c1,CCc1cccc(O[CH]C#N)c1 + [H],3.841
phenyl,N#CCOc1cccc(-c2ccccc2)c1,N#C[CH]Oc1cccc(-c2ccccc2)c1 + [H],3.858
methoxy,COc1cccc(OCC#N)c1,COc1cccc(O[CH]C#N)c1 + [H],3.836
cyano,N#CCOc1cccc(C#N)c1,N#C[CH]Oc1cccc(C#N)c1 + [H],3.882
acetamido,CC(=O)Nc1cccc(OCC#N)c1,CC(=O)Nc1cccc(O[CH]C#N)c1 + [H],3.841
mercapto,N#CCOc1cccc(S)c1,N#C[CH]Oc1cccc(S)c1 + [H],3.849
isopropyl,CC(C)c1cccc(OCC#N)c1,CC(C)c1cccc(O[CH]C#N)c1 + [H],3.846
hydroxymethyl,N#CCOc1cccc(CO)c1,N#C[CH]Oc1cccc(CO)c1 + [H],3.850